## Electron affinities of radicals, computed (isolated molecules, 298.15 K, ±0.02 eV)

| radical | anion | electron affinity (eV) |
| --- | --- | --- |
| CCCC(=O)[CH]N(C)C | CCCC(=O)[CH-]N(C)C | 1.241 |
| CSCOC(=O)[C](O)S | CSCOC(=O)[C-](O)S | 1.728 |
| CC[CH]C(=O)CN(C)C | CC[CH-]C(=O)CN(C)C | 1.796 |
| C1=N[N]C(C2CC2)=C1 | c1cc(C2CC2)[n-]n1 | 2.720 |
| C=CC([O])C=CC=O | C=CC([O-])C=CC=O | 2.806 |
| CC=C=CC([NH])=O | CC=C=CC([NH-])=O | 2.833 |
| CSCOC(=O)C(O)[S] | CSCOC(=O)C(O)[S-] | 2.968 |